**Electron affinities of radicals (computed, isolated molecules, 298.15 K, ±0.5 kcal/mol)**

radical                        anion                           electron affinity (kcal/mol)
COCC=NC[S]                     COCC=NC[S-]                     54.1
[CH2]C(=O)Oc1ccc2cc(C=O)oc2c1  [CH2-]C(=O)Oc1ccc2cc(C=O)oc2c1  58.1